Conformers (calculated, isolated molecules, atoms numbered as in the SMILES, hydrogens last, ±0.4 kJ/mol):

**CO[C@@H](c1ccn[nH]1)[C@H](C)c1cnc(C[C@H]2CN(C)CN2)nn1**

conformer: shape, energy above the lowest (kJ/mol)
1: C1-O2-C3-C4 73°; O2-C3-C4-C5 30°; O2-C3-C9-C10 -55°; C3-C9-C11-C12 107°; N13-C14-C15-C16 -65°; hydrogen bond N8-H···N21 2.29 Å; hydrogen bond N21-H···N7 2.28 Å, 0.00
2: C1-O2-C3-C4 63°; O2-C3-C4-C5 -122°; O2-C3-C9-C10 64°; C3-C9-C11-C12 67°; N13-C14-C15-C16 -113°, 12.19
3: C1-O2-C3-C4 73°; O2-C3-C4-C5 -141°; O2-C3-C9-C10 -178°; C3-C9-C11-C12 -113°; N13-C14-C15-C16 -49°, 15.40
4: C1-O2-C3-C4 73°; O2-C3-C4-C5 -148°; O2-C3-C9-C10 60°; C3-C9-C11-C12 67°; N13-C14-C15-C16 66°, 20.65
5: C1-O2-C3-C4 64°; O2-C3-C4-C5 55°; O2-C3-C9-C10 175°; C3-C9-C11-C12 28°; N13-C14-C15-C16 -175°, 29.15

**CO[C@@H](c1ccnc(C(C)(C)CCl)c1)[C@H]1C[C@@H](C(C)=O)C1**

1: C1-O2-C3-C4 70°; O2-C3-C4-C5 42°; N7-C8-C9-C10 61°; C8-C9-C12-Cl13 -62°; O2-C3-C15-C16 72°, 0.00
2: C1-O2-C3-C4 72°; O2-C3-C4-C5 28°; N7-C8-C9-C10 -177°; C8-C9-C12-Cl13 -63°; O2-C3-C15-C16 178°, 4.16
3: C1-O2-C3-C4 71°; O2-C3-C4-C5 -148°; N7-C8-C9-C10 60°; C8-C9-C12-Cl13 179°; O2-C3-C15-C16 -54°, 6.59
4: C1-O2-C3-C4 70°; O2-C3-C4-C5 -144°; N7-C8-C9-C10 120°; C8-C9-C12-Cl13 -180°; O2-C3-C15-C16 68°, 7.56
5: C1-O2-C3-C4 67°; O2-C3-C4-C5 -141°; N7-C8-C9-C10 -178°; C8-C9-C12-Cl13 62°; O2-C3-C15-C16 69°, 9.25